# Calculated conformers (gas phase, atoms numbered as in the SMILES, hydrogens last, ±0.1 kcal/mol)

## CSc1cc(O)c([P@](C)[C@@H](Cl)CCl)c(S(C)(=O)=O)c1

conformer: shape, ΔE (kcal/mol)
1: C1-S2-C3-C4 176°; C4-C5-O6-H24 -153°; C5-C7-P8-C9 23°; C7-P8-C10-Cl11 71°; P8-C10-C12-Cl13 -60°, 0.00
2: C1-S2-C3-C4 -2°; C4-C5-O6-H24 176°; C5-C7-P8-C9 -134°; C7-P8-C10-Cl11 -165°; P8-C10-C12-Cl13 -51°, 1.11
3: C1-S2-C3-C4 -177°; C4-C5-O6-H24 176°; C5-C7-P8-C9 -134°; C7-P8-C10-Cl11 -165°; P8-C10-C12-Cl13 -50°, 1.38
4: C1-S2-C3-C4 -176°; C4-C5-O6-H24 179°; C5-C7-P8-C9 -134°; C7-P8-C10-Cl11 173°; P8-C10-C12-Cl13 76°, 2.42
5: C1-S2-C3-C4 -1°; C4-C5-O6-H24 179°; C5-C7-P8-C9 -135°; C7-P8-C10-Cl11 -164°; P8-C10-C12-Cl13 -51°, 2.48

## CSc1cc(OC(=O)c2nnncc2P(C)C)oc1NC(C)=O

1: C1-S2-C3-C4 69°; C4-C5-O6-C7 107°; C5-O6-C7-O8 0°; O6-C7-C9-N10 23°; C13-C14-P15-C16 103°, 0.00
2: C1-S2-C3-C4 89°; C4-C5-O6-C7 5°; C5-O6-C7-O8 0°; O6-C7-C9-N10 -14°; C13-C14-P15-C16 -6°, 0.07
3: C1-S2-C3-C4 69°; C4-C5-O6-C7 109°; C5-O6-C7-O8 -1°; O6-C7-C9-N10 5°; C13-C14-P15-C16 -14°, 0.25
4: C1-S2-C3-C4 -74°; C4-C5-O6-C7 -107°; C5-O6-C7-O8 7°; O6-C7-C9-N10 -41°; C13-C14-P15-C16 126°, 1.05
5: C1-S2-C3-C4 -83°; C4-C5-O6-C7 14°; C5-O6-C7-O8 -15°; O6-C7-C9-N10 127°; C13-C14-P15-C16 14°, 1.21

## CSc1cc(O[C@H](C)NC#N)cc(NN)n1

1: C1-S2-C3-C4 180°; C4-C5-O6-C7 -175°; C5-O6-C7-C8 -166°; O6-C7-N9-C10 -100°; C12-C13-N14-N15 -22°, 0.00
2: C1-S2-C3-C4 179°; C4-C5-O6-C7 -180°; C5-O6-C7-C8 -164°; O6-C7-N9-C10 -103°; C12-C13-N14-N15 -166°, 1.10
3: C1-S2-C3-C4 -178°; C4-C5-O6-C7 -178°; C5-O6-C7-C8 -166°; O6-C7-N9-C10 -137°; C12-C13-N14-N15 -19°, 2.19
4: C1-S2-C3-C4 -179°; C4-C5-O6-C7 -3°; C5-O6-C7-C8 -164°; O6-C7-N9-C10 -157°; C12-C13-N14-N15 165°, 2.35
5: C1-S2-C3-C4 -180°; C4-C5-O6-C7 -5°; C5-O6-C7-C8 -162°; O6-C7-N9-C10 -162°; C12-C13-N14-N15 -21°, 2.75